Interaction energies of NC(N)=[NH2+] (guanidinium) and NC(N)=O (urea), H···O (calculated, isolated molecules, molecules kept rigid in the shapes that they have in contact, zero with the same shapes far apart, from a machine-learned potential, ±0.1 kcal/mol)

distance (Å)	interaction energy (kcal/mol)
1.46	-23.5
1.66	-29.3
1.86	-30.6
2.06	-29.8
2.26	-28.0
2.56	-24.6
2.86	-21.3
3.36	-16.5
3.86	-12.9
4.86	-8.4
5.86	-5.9
7.86	-3.4